Reaction energies (calculated, isolated molecules, 298.15 K, ±2 kJ/mol)

reaction	type	heat of reaction (kJ/mol)	ΔG (kJ/mol)
NC(=O)CC=S + C → CCC=S + NC=O	exchange of groups with methane	31.0	22.5
NC(=O)CC=S + O → N + O=C(O)CC=S	hydrolysis of the C(=O)-N bond	6.3	7.0
NC(=O)CC=S + C → CC(N)=O + CC=S	exchange of groups with methane	5.0	-6.8
NC(=O)CC=S + ClCl → NC(=O)C(Cl)C=S + Cl	chlorination of a saturated carbon	-107.4	-103.7